Electron affinities of radicals (computed, isolated molecules, 298.15 K, from a machine-learned potential, ±0.4 kcal/mol)

radical: anion | electron affinity (kcal/mol)
- OC([S])S: OC([S-])S | 62.1
- [O]C(S)S: [O-]C(S)S | 73.8